**Effects of one substituent, computed (gas phase, 298.15 K, ±0.6 kcal/mol)**

**Deprotonation enthalpy**

| substituent | molecule | product | deprotonation enthalpy (kcal/mol) |
| --- | --- | --- | --- |
| carboxy | O=C(O)c1cc(Cc2ccccc2)n[nH]1 | O=C(O)c1cc(Cc2ccccc2)n[n-]1 | 340.6 |
| carbamoyl | NC(=O)c1cc(Cc2ccccc2)n[nH]1 | NC(=O)c1cc(Cc2ccccc2)n[n-]1 | 338.1 |
| ethynyl | C#Cc1cc(Cc2ccccc2)n[nH]1 | C#Cc1cc(Cc2ccccc2)n[n-]1 | 343.2 |
| methoxy | COc1cc(Cc2ccccc2)n[nH]1 | COc1cc(Cc2ccccc2)n[n-]1 | 347.7 |
| amino | Nc1cc(Cc2ccccc2)n[nH]1 | Nc1cc(Cc2ccccc2)n[n-]1 | 349.7 |
| acetoxy | CC(=O)Oc1cc(Cc2ccccc2)n[nH]1 | CC(=O)Oc1cc(Cc2ccccc2)n[n-]1 | 340.2 |
| aminomethyl | NCc1cc(Cc2ccccc2)n[nH]1 | NCc1cc(Cc2ccccc2)n[n-]1 | 348.7 |
| ethyl | CCc1cc(Cc2ccccc2)n[nH]1 | CCc1cc(Cc2ccccc2)n[n-]1 | 350.6 |
| chloro | Clc1cc(Cc2ccccc2)n[nH]1 | Clc1cc(Cc2ccccc2)n[n-]1 | 340.5 |
| mercapto | Sc1cc(Cc2ccccc2)n[nH]1 | Sc1cc(Cc2ccccc2)n[n-]1 | 344.0 |
| formyl | O=Cc1cc(Cc2ccccc2)n[nH]1 | O=Cc1cc(Cc2ccccc2)n[n-]1 | 337.1 |
| oxiranyl | c1ccc(Cc2cc(C3CO3)[nH]n2)cc1 | c1ccc(Cc2cc(C3CO3)[n-]n2)cc1 | 345.6 |
| H | c1ccc(Cc2cc[nH]n2)cc1 | c1ccc(Cc2cc[n-]n2)cc1 | 350.7 |

**Oxime formation with NO**

| substituent | molecule | product | reaction enthalpy (kcal/mol) |
| --- | --- | --- | --- |
| cyclopropyl | [N-]=[N+]=NCC(=O)CC1CC1 | [N-]=[N+]=NCC(CC1CC1)=NO + O | -12.2 |
| fluoro | [N-]=[N+]=NCC(=O)CF | [N-]=[N+]=NCC(CF)=NO + O | -11.4 |
| benzyl | [N-]=[N+]=NCC(=O)CCc1ccccc1 | [N-]=[N+]=NCC(CCc1ccccc1)=NO + O | -11.3 |
| phenyl | [N-]=[N+]=NCC(=O)Cc1ccccc1 | [N-]=[N+]=NCC(Cc1ccccc1)=NO + O | -11.9 |
| H | CC(=O)CN=[N+]=[N-] | CC(CN=[N+]=[N-])=NO + O | -11.8 |
| mercapto | [N-]=[N+]=NCC(=O)CS | [N-]=[N+]=NCC(CS)=NO + O | -12.6 |
| ethyl | CCCC(=O)CN=[N+]=[N-] | CCCC(CN=[N+]=[N-])=NO + O | -10.8 |

**Proton affinity**

| substituent | molecule | product | proton affinity (kcal/mol) |
| --- | --- | --- | --- |
| nitro | CSC(=O)CCC(=O)[N+](=O)[O-] | CSC(=[OH+])CCC(=O)[N+](=O)[O-] | 197.4 |
| ethyl | CCC(=O)CCC(=O)SC | CCC(=O)CCC(=[OH+])SC | 216.7 |
| methylsulfonyl | CSC(=O)CCC(=O)S(C)(=O)=O | CSC(=[OH+])CCC(=O)S(C)(=O)=O | 209.2 |
| H | CSC(=O)CCC=O | CSC(=[OH+])CCC=O | 210.8 |
| hydroxy | CSC(=O)CCC(=O)O | CSC(=[OH+])CCC(=O)O | 212.5 |
| trifluoromethoxy | CSC(=O)CCC(=O)OC(F)(F)F | CSC(=[OH+])CCC(=O)OC(F)(F)F | 205.9 |